Reaction enthalpies from bond strengths (computed, gas phase, 298.15 K, bond dissociation enthalpies in kJ/mol, ±2 kJ/mol)

C(=C(C1CCC1)C1CC1)C1CO1 + hydrogen bromide, Br → bromocyclobutane, BrC1CCC1 + C(=CC1CO1)C1CC1
Broken: C-C in C(=C(C1CCC1)C1CC1)C1CO1 408.0, Br-H in hydrogen bromide, Br 364.7
Formed: C-Br in bromocyclobutane, BrC1CCC1 305.6, C-H in C(=CC1CO1)C1CC1 448.0
ΔH = 772.7 - 753.6 = 19.1 kJ/mol